Tautomeric equilibria (computed, isolated molecules, 298.15 K, machine-learned potential, ±0.03 eV)

tautomer A: tautomer B | ΔH (A to B) (eV) | ΔG (A to B) (eV) | B at equilibrium (%)
CSC(Sc1noc(C#N)n1)N(C)C=C(O)O: CSC(Sc1noc(C#N)n1)N(C)CC(=O)O | -0.870 | -0.874 | >99
CSC1(C(C)(C)C)CCC(F)C(C(=O)N=C2CC=CS2)C1: CSC1(C(C)(C)C)CCC(F)C(C(=O)Nc2cccs2)C1 | -0.704 | -0.682 | >99
CSC1(C(C)(C)C)CCC(F)C(=C(O)N=C2CC=CS2)C1: CSC1(C(C)(C)C)CCC(F)C(C(=O)Nc2cccs2)C1 | -1.371 | -1.337 | >99
CSC1(C(C)(C)C)CCC(F)C(C(O)=Nc2cccs2)C1: CSC1(C(C)(C)C)CCC(F)C(C(=O)Nc2cccs2)C1 | -0.722 | -0.699 | >99
CSC1(C(C)(C)C)CCC(F)C(=C(O)Nc2cccs2)C1: CSC1(C(C)(C)C)CCC(F)C(C(=O)Nc2cccs2)C1 | -1.053 | -1.052 | >99
CSC1(CN=c2cc[nH]c3cnccc23)CCCC1(C)C(C)(C)C: CSC1(CNc2ccnc3cnccc23)CCCC1(C)C(C)(C)C | -0.500 | -0.493 | >99
CSC1(F)OC(=CO)CCC1O: CSC1(F)OC(C=O)CCC1O | -0.331 | -0.334 | >99
CSC12CCC1CCC(C(=N)O)C2: CSC12CCC1CCC(C(N)=O)C2 | -0.510 | -0.528 | >99
CSC12CCC1CCC(=C(N)O)C2: CSC12CCC1CCC(C(N)=O)C2 | -1.008 | -1.029 | >99
CSC1CC(N(C)c2ccno2)CCC1=C(N)O: CSC1CC(N(C)c2ccno2)CCC1C(N)=O | -0.977 | -0.989 | >99
CSC1CC(N(C)c2ccno2)CCC1C(=N)O: CSC1CC(N(C)c2ccno2)CCC1C(N)=O | -0.675 | -0.678 | >99